Electron affinities of radicals (calculated, gas phase, 298.15 K, from a machine-learned potential, ±0.6 kcal/mol)

| radical | anion | electron affinity (kcal/mol) |
| --- | --- | --- |
| [CH2]S(=O)(=O)c1c[nH]c(C(=O)O)n1 | [CH2-]S(=O)(=O)c1c[nH]c(C(=O)O)n1 | 61.2 |
| CS(=O)(=O)C1=C[N]C(C(=O)O)=N1 | CS(=O)(=O)c1c[n-]c(C(=O)O)n1 | 101.5 |
| CS(=O)(=O)c1c[nH]c(C([O])=O)n1 | CS(=O)(=O)c1c[nH]c(C(=O)[O-])n1 | 102.4 |
| [C]#COB(O)c1cc(Cl)c2c(CN)nccc2c1 | [C-]#COB(O)c1cc(Cl)c2c(CN)nccc2c1 | 83.3 |
| C#COB([O])c1cc(Cl)c2c(CN)nccc2c1 | C#COB([O-])c1cc(Cl)c2c(CN)nccc2c1 | 101.0 |
| C#COB(O)c1cc(Cl)c2c(C[NH])nccc2c1 | C#COB(O)c1cc(Cl)c2c(C[NH-])nccc2c1 | 27.5 |
| COC(=O)[CH]Cc1cccc(N)c1 | COC(=O)[CH-]Cc1cccc(N)c1 | 40.7 |
| COC(=O)CCc1cccc([NH])c1 | COC(=O)CCc1cccc([NH-])c1 | 39.5 |